Computed conformers (isolated molecules, atoms numbered as in the SMILES, hydrogens last, machine-learned potential, ±0.004 eV)

NCC(=O)/C=C\c1ccncc1

conformer	shape	energy above the lowest (eV)
1	H13-N1-C2-C3 -71°; N1-C2-C3-O4 -13°; C2-C3-C5-C6 -61°; C5-C6-C7-C8 -40°	0.000
2	H13-N1-C2-C3 60°; N1-C2-C3-O4 2°; C2-C3-C5-C6 158°; C5-C6-C7-C8 -161°	0.012
3	H13-N1-C2-C3 61°; N1-C2-C3-O4 10°; C2-C3-C5-C6 -18°; C5-C6-C7-C8 114°	0.055
4	H13-N1-C2-C3 35°; N1-C2-C3-O4 -20°; C2-C3-C5-C6 13°; C5-C6-C7-C8 -114°	0.070

NC/C=C\C(=O)CC(N)=O

conformer	shape	energy above the lowest (eV)
1	H11-N1-C2-C3 -73°; N1-C2-C3-C4 167°; C3-C4-C5-O6 10°; C4-C5-C7-C8 -142°; C5-C7-C8-N9 -41°; hydrogen bond N9-H···O6 1.99 Å	0.000
2	H11-N1-C2-C3 -169°; N1-C2-C3-C4 -169°; C3-C4-C5-O6 -8°; C4-C5-C7-C8 -146°; C5-C7-C8-N9 -39°; hydrogen bond N9-H···O6 1.98 Å	0.001
3	H11-N1-C2-C3 -157°; N1-C2-C3-C4 31°; C3-C4-C5-O6 -133°; C4-C5-C7-C8 -134°; C5-C7-C8-N9 -49°; hydrogen bond N9-H···O6 2.05 Å	0.002
4	H11-N1-C2-C3 63°; N1-C2-C3-C4 -82°; C3-C4-C5-O6 20°; C4-C5-C7-C8 149°; C5-C7-C8-N9 37°; hydrogen bond N9-H···O6 1.99 Å	0.009
5	H11-N1-C2-C3 -74°; N1-C2-C3-C4 90°; C3-C4-C5-O6 -24°; C4-C5-C7-C8 -154°; C5-C7-C8-N9 -37°; hydrogen bond N9-H···O6 1.98 Å	0.021

NC/C=C\C(=O)Cc1ccc(F)cc1

conformer	shape	energy above the lowest (eV)
1	H15-N1-C2-C3 -53°; N1-C2-C3-C4 -80°; C3-C4-C5-O6 19°; C4-C5-C7-C8 -71°; C5-C7-C8-C9 -64°	0.000
2	H15-N1-C2-C3 72°; N1-C2-C3-C4 -164°; C3-C4-C5-O6 -11°; C4-C5-C7-C8 -71°; C5-C7-C8-C9 -65°	0.007
3	H15-N1-C2-C3 172°; N1-C2-C3-C4 163°; C3-C4-C5-O6 13°; C4-C5-C7-C8 -70°; C5-C7-C8-C9 -68°	0.008
4	H15-N1-C2-C3 -169°; N1-C2-C3-C4 -86°; C3-C4-C5-O6 22°; C4-C5-C7-C8 -70°; C5-C7-C8-C9 -63°	0.013
5	H15-N1-C2-C3 170°; N1-C2-C3-C4 88°; C3-C4-C5-O6 -23°; C4-C5-C7-C8 -69°; C5-C7-C8-C9 111°	0.014

NCCC(=O)/C=C\C(=O)O

conformer	shape	energy above the lowest (eV)
1	H11-N1-C2-C3 -77°; N1-C2-C3-C4 67°; C2-C3-C4-O5 4°; C3-C4-C6-C7 -178°; C6-C7-C8-O9 178°; hydrogen bond O10-H···O5 1.63 Å	0.000
2	H11-N1-C2-C3 -73°; N1-C2-C3-C4 68°; C2-C3-C4-O5 -4°; C3-C4-C6-C7 -84°; C6-C7-C8-O9 1°	0.034
3	H11-N1-C2-C3 172°; N1-C2-C3-C4 -177°; C2-C3-C4-O5 1°; C3-C4-C6-C7 -180°; C6-C7-C8-O9 -179°; hydrogen bond O10-H···O5 1.63 Å	0.059
4	H11-N1-C2-C3 -164°; N1-C2-C3-C4 63°; C2-C3-C4-O5 74°; C3-C4-C6-C7 -171°; C6-C7-C8-O9 172°; hydrogen bond O10-H···O5 1.63 Å	0.069
5	H11-N1-C2-C3 60°; N1-C2-C3-C4 180°; C2-C3-C4-O5 0°; C3-C4-C6-C7 -179°; C6-C7-C8-O9 179°; hydrogen bond O10-H···O5 1.63 Å	0.094

NCCC(=O)/C=C\CCl

conformer	shape	energy above the lowest (eV)
1	H10-N1-C2-C3 169°; N1-C2-C3-C4 67°; C2-C3-C4-O5 2°; C3-C4-C6-C7 -170°; C6-C7-C8-Cl9 163°	0.000
2	H10-N1-C2-C3 74°; N1-C2-C3-C4 -67°; C2-C3-C4-O5 -3°; C3-C4-C6-C7 162°; C6-C7-C8-Cl9 -143°	0.002
3	H10-N1-C2-C3 74°; N1-C2-C3-C4 -66°; C2-C3-C4-O5 -3°; C3-C4-C6-C7 -165°; C6-C7-C8-Cl9 148°	0.003
4	H10-N1-C2-C3 -58°; N1-C2-C3-C4 -65°; C2-C3-C4-O5 -4°; C3-C4-C6-C7 -164°; C6-C7-C8-Cl9 147°	0.039
5	H10-N1-C2-C3 68°; N1-C2-C3-C4 177°; C2-C3-C4-O5 -3°; C3-C4-C6-C7 -162°; C6-C7-C8-Cl9 147°	0.070

NCCC(=O)/C=C/Cl

conformer	shape	energy above the lowest (eV)
1	H9-N1-C2-C3 74°; N1-C2-C3-C4 -66°; C2-C3-C4-O5 -3°; C3-C4-C6-C7 180°	0.000
2	H9-N1-C2-C3 -75°; N1-C2-C3-C4 67°; C2-C3-C4-O5 3°; C3-C4-C6-C7 2°	0.008
3	H9-N1-C2-C3 -61°; N1-C2-C3-C4 66°; C2-C3-C4-O5 3°; C3-C4-C6-C7 -1°	0.047
4	H9-N1-C2-C3 -169°; N1-C2-C3-C4 -68°; C2-C3-C4-O5 -78°; C3-C4-C6-C7 -10°	0.067
5	H9-N1-C2-C3 69°; N1-C2-C3-C4 176°; C2-C3-C4-O5 -1°; C3-C4-C6-C7 -179°	0.070